Enthalpies of homolysis (calculated, isolated molecules, 298.15 K, ±2 kJ/mol)

C=C(C)CC(CC=O)C(N)=O

bond: radicals formed; enthalpy of homolysis (kJ/mol)
N-H: C=C(C)CC(CC=O)C([NH])=O + [H]; 474.7
C-H: [CH]=C(C)CC(CC=O)C(N)=O + [H]; 469.4
C-N: C=C(C)CC([C]=O)CC=O + [NH2]; 420.7
C-C: C=[C]C + [CH2]C(CC=O)C(N)=O; 416.5
C-C: C=[C]CC(CC=O)C(N)=O + [CH3]; 414.9
C-H: C=C(C)C[C](CC=O)C(N)=O + [H]; 389.2
C-H: C=C(C)CC(C[C]=O)C(N)=O + [H]; 378.7
C-H: C=C(C)CC([CH]C=O)C(N)=O + [H]; 376.9
C-H: [CH2]C(=C)CC(CC=O)C(N)=O + [H]; 370.5
C-C: C=C(C)C[CH]CC=O + N[C]=O; 367.5
C-H: C=C(C)[CH]C(CC=O)C(N)=O + [H]; 365.7
C-C: [CH2]C(CC(=C)C)C(N)=O + [CH]=O; 359.0
C-C: C=C(C)C[CH]C(N)=O + [CH2]C=O; 328.3
C-C: [CH2]C(=C)C + NC(=O)[CH]CC=O; 301.3

CSN1C=CC=CC1

C-H: CSN1C=[C]C=CC1 + [H]; 482.3
C-H: CSN1C=C[C]=CC1 + [H]; 466.2
C-H: CSN1C=CC=[C]C1 + [H]; 463.5
C-H: CSN1[C]=CC=CC1 + [H]; 455.8
C-H: [CH2]SN1C=CC=CC1 + [H]; 395.7
C-H: CSN1[CH]C=CC=C1 + [H]; 287.8
C-S: [CH3] + [S]N1C=CC=CC1; 236.4
N-S: C[S] + C1=CC[N]C=C1; 175.0

O=[N+]([O-])c1ccc2cccc(Br)c2c1

C-H: O=[N+]([O-])c1[c]c2c(Br)cccc2cc1 + [H]; 486.0
C-H: O=[N+]([O-])c1[c]cc2cccc(Br)c2c1 + [H]; 484.7
C-H: O=[N+]([O-])c1ccc2cc[c]c(Br)c2c1 + [H]; 477.7
C-H: O=[N+]([O-])c1ccc2[c]ccc(Br)c2c1 + [H]; 477.0
C-H: O=[N+]([O-])c1c[c]c2cccc(Br)c2c1 + [H]; 476.4
C-H: O=[N+]([O-])c1ccc2c[c]cc(Br)c2c1 + [H]; 473.7
C-Br: O=[N+]([O-])c1ccc2ccc[c]c2c1 + [Br]; 343.3
C-N: O=[N+][O-] + Brc1cccc2cc[c]cc12; 306.4

CC(=O)COC(=O)NCCc1ccccc1

C-H: CC(=O)COC(=O)NCCc1cc[c]cc1 + [H]; 471.7
C-H: CC(=O)COC(=O)NCCc1c[c]ccc1 + [H]; 470.3
C-H: CC(=O)COC(=O)NCCc1[c]cccc1 + [H]; 469.6
N-H: CC(=O)COC(=O)[N]CCc1ccccc1 + [H]; 458.7
C-N: CC(=O)CO[C]=O + [NH]CCc1ccccc1; 444.6
C-C: [CH2]CNC(=O)OCC(C)=O + [c]1ccccc1; 443.3
C-O: CC(=O)C[O] + O=[C]NCCc1ccccc1; 420.5
C-N: CC(=O)COC([NH])=O + [CH2]Cc1ccccc1; 418.3
C-H: [CH2]C(=O)COC(=O)NCCc1ccccc1 + [H]; 405.0
C-H: CC(=O)COC(=O)N[CH]Cc1ccccc1 + [H]; 401.3
C-H: CC(=O)COC(=O)NC[CH]c1ccccc1 + [H]; 385.4
C-H: CC(=O)[CH]OC(=O)NCCc1ccccc1 + [H]; 381.4
C-C: [CH3] + O=[C]COC(=O)NCCc1ccccc1; 364.4
C-O: [CH2]C(C)=O + [O]C(=O)NCCc1ccccc1; 350.3
C-C: C[C]=O + [CH2]OC(=O)NCCc1ccccc1; 348.0
C-C: [CH2]NC(=O)OCC(C)=O + [CH2]c1ccccc1; 312.8

CS(=O)C=C(c1ccco1)C1CC1

C-H: CS(=O)C=C(c1[c]cco1)C1CC1 + [H]; 503.0
C-H: CS(=O)C=C(c1c[c]co1)C1CC1 + [H]; 502.8
C-H: CS(=O)C=C(c1cc[c]o1)C1CC1 + [H]; 501.9
C-C: CS(=O)C=[C]C1CC1 + [c]1ccco1; 498.5
C-H: CS(=O)C=C(c1ccco1)C1[CH]C1 + [H]; 456.3
C-H: CS(=O)[C]=C(c1ccco1)C1CC1 + [H]; 448.0
C-C: CS(=O)C=[C]c1ccco1 + [CH]1CC1; 425.7
C-H: [CH2]S(=O)C=C(c1ccco1)C1CC1 + [H]; 425.6
C-H: CS(=O)C=C([C]1CC1)c1ccco1 + [H]; 400.3
C-S: C[S]=O + [CH]=C(c1ccco1)C1CC1; 270.1
C-S: [CH3] + O=[S]C=C(c1ccco1)C1CC1; 204.1

ON=C(CCl)c1cccs1

C-C: ON=[C]CCl + [c]1cccs1; 496.2
C-H: ON=C(CCl)c1cc[c]s1 + [H]; 491.2
C-H: ON=C(CCl)c1c[c]cs1 + [H]; 485.1
C-H: ON=C(CCl)c1[c]ccs1 + [H]; 482.4
C-C: ON=[C]c1cccs1 + [CH2]Cl; 386.3
C-H: ON=C([CH]Cl)c1cccs1 + [H]; 372.4
O-H: [O]N=C(CCl)c1cccs1 + [H]; 351.3
C-Cl: [CH2]C(=NO)c1cccs1 + [Cl]; 297.8
N-O: [OH] + [N]=C(CCl)c1cccs1; 270.0

O=C=CCCl

C-H: O=C=[C]CCl + [H]; 430.4
C-C: [CH]=C=O + [CH2]Cl; 377.5
C-H: O=C=C[CH]Cl + [H]; 370.7
C-Cl: [CH2]C=C=O + [Cl]; 303.6

C#CCNC(=O)OCC(=O)OC

C-H: [C]#CCNC(=O)OCC(=O)OC + [H]; 558.9
C-C: [C]#C + [CH2]NC(=O)OCC(=O)OC; 487.2
N-H: C#CC[N]C(=O)OCC(=O)OC + [H]; 453.5
C-N: C#CC[NH] + COC(=O)CO[C]=O; 431.1
C-O: C#CCN[C]=O + COC(=O)C[O]; 423.7
C-O: C#CCNC(=O)OC[C]=O + C[O]; 420.5
C-H: C#CCNC(=O)OCC(=O)O[CH2] + [H]; 418.1
C-H: C#CCNC(=O)O[CH]C(=O)OC + [H]; 387.2
C-C: C#CCNC(=O)O[CH2] + CO[C]=O; 381.4
C-O: C#CCNC(=O)OCC([O])=O + [CH3]; 375.0
C-O: C#CCNC([O])=O + [CH2]C(=O)OC; 351.2
C-N: C#C[CH2] + COC(=O)COC([NH])=O; 346.5
C-H: C#C[CH]NC(=O)OCC(=O)OC + [H]; 344.9